## Computed reaction thermochemistry (isolated molecules, 298.15 K, machine-learned potential, ±0.8 kcal/mol)

reaction                                                                                                type                                reaction enthalpy (kcal/mol)  ΔG (kcal/mol)  log10 K
COC(=O)C1CC(C)CCC1=O + CN (methylamine) → CN=C1CCC(C)CC1C(=O)OC + O (water)                             imine formation with methylamine    -0.7                          0.6            -0.4
COC(=O)C1CC(C2CC2)CCC1=O + [H][H] (hydrogen) → COC(=O)C1CC(C2CC2)CCC1O                                  hydrogenation of the C=O bond       -16.8                         -7.1           5.2
COC(=O)C1CC(N)CCC1=O + ClCl (chlorine) → NC1CCC(=O)C(C(=O)OCCl)C1 + Cl (hydrogen chloride)              chlorination of a saturated carbon  -27.4                         -27.3          20.0
COC(=O)C1CC(OC(C)=O)CCC1=O + ClCl (chlorine) → CC(=O)OC1CCC(=O)C(C(=O)OCCl)C1 + Cl (hydrogen chloride)  chlorination of a saturated carbon  -27.4                         -26.5          19.5
COC(=O)C1CC(S(C)(=O)=O)CCC1=O + C (methane) → CC1CC(S(C)(=O)=O)CCC1=O + COC=O (methyl formate)          exchange of groups with methane     7.1                           4.6            -3.4
COC(=O)C1CC(S)CCC1=O + C (methane) → CC1CC(S)CCC1=O + COC=O (methyl formate)                            exchange of groups with methane     6.8                           4.8            -3.5